A distorted molecule, calculated positions (Å), relaxed positions (Å), forces (kJ/mol/Å, ±0.9) and work on the way back, half of force times distance (kJ/mol). Atoms in the order of the SMILES, hydrogens last

C=C(C)[C@H]1C[C@H]1/C=C/CO

24
positions, relaxed positions, forces, work
C 2.474 0.950 -0.486 2.514 1.028 -0.550 -89.9 87.9 -86.8 4.4
C 1.204 1.470 -0.327 1.255 1.443 -0.399 376.9 -180.5 -144.6 17.3
C 0.818 2.238 0.857 0.798 2.208 0.807 -113.0 62.2 -200.9 5.2
C 0.210 1.181 -1.354 0.192 1.183 -1.406 -127.2 44.8 -138.8 4.8
C 0.220 0.047 -2.345 0.237 0.029 -2.349 224.3 -163.4 111.8 3.2
C -0.773 0.035 -1.236 -0.768 0.015 -1.220 122.0 -78.6 167.2 2.4
C -0.536 -0.903 -0.100 -0.574 -0.921 -0.103 -296.1 -105.1 56.7 6.5
C -1.598 -1.517 0.579 -1.561 -1.536 0.554 633.8 -65.4 -8.5 12.5
C -1.271 -2.561 1.659 -1.321 -2.477 1.688 -132.6 443.0 54.8 22.7
O -1.880 -2.075 2.910 -1.923 -2.025 2.898 126.5 244.2 1.5 3.4
H 2.873 0.447 -1.407 2.830 0.487 -1.430 -92.6 37.1 94.5 1.6
H 3.251 1.251 0.187 3.260 1.233 0.206 19.4 -8.4 55.7 0.7
H 0.043 1.657 1.240 0.011 1.656 1.325 -144.1 -61.4 133.3 8.0
H 0.372 3.168 0.496 0.372 3.169 0.514 8.9 16.0 38.6 0.4
H 1.581 2.388 1.541 1.617 2.389 1.500 134.6 32.3 115.5 0.1
H -0.287 2.032 -1.818 -0.291 2.080 -1.775 18.5 22.2 40.8 1.4
H -0.054 0.153 -3.355 -0.132 0.168 -3.354 -51.9 55.5 -84.8 2.4
H 1.060 -0.720 -2.258 1.065 -0.660 -2.260 -120.0 106.3 7.8 2.9
H -1.784 0.253 -1.369 -1.799 0.207 -1.486 -133.0 28.4 -57.4 3.7
H 0.477 -1.160 0.156 0.454 -1.117 0.190 23.8 4.5 11.7 0.0
H -2.545 -1.386 0.286 -2.596 -1.352 0.285 -334.2 58.9 -82.7 9.6
H -0.226 -2.620 1.771 -0.245 -2.630 1.820 122.8 -39.4 8.9 -0.8
H -1.736 -3.455 1.490 -1.776 -3.447 1.493 -90.8 -226.2 -44.6 0.8
H -1.576 -1.078 3.031 -1.615 -1.130 3.052 -86.3 -314.8 -49.8 9.3

Sum of the work: 122.4 kJ/mol. Energy above the relaxed shape: 123.9 kJ/mol